Calculated reaction enthalpies from bond strengths (gas phase, 298.15 K, bond dissociation enthalpies in kJ/mol, machine-learned potential, ±2 kJ/mol)

O=CCCCC(F)(F)F + S -> O=CS + CCCC(F)(F)F; broken C-C in O=CCCCC(F)(F)F 350.2, S-H in S 380.5; formed C-S in O=CS 309.2, C-H in CCCC(F)(F)F 426.1; ΔH 730.7 - 735.3 = -4.6 kJ/mol

NCCC(=O)OCBr + N -> NN + CCC(=O)OCBr; broken N-C in NCCC(=O)OCBr 364.4, N-H in N 448.6; formed N-N in NN 273.5, C-H in CCC(=O)OCBr 418.5; ΔH 813.0 - 692.0 = 121.0 kJ/mol

CC(C)(CN)CF + OO -> NO + CC(C)(CO)CF; broken N-C in CC(C)(CN)CF 362.9, O-O in OO 209.5; formed N-O in NO 265.9, C-O in CC(C)(CO)CF 399.1; ΔH 572.4 - 665.0 = -92.6 kJ/mol